Bonds broken and formed (calculated, gas phase, 298.15 K, bond dissociation enthalpies in kJ/mol, ±3 kJ/mol)

COC(=O)c1ccc(C(=O)OC)cc1 + CCl (chloromethane) → COC(C)=O (methyl acetate) + COC(=O)c1ccc(Cl)cc1
Broken: C-C in COC(=O)c1ccc(C(=O)OC)cc1 449.1, C-Cl in CCl (chloromethane) 349.7
Formed: C-C in COC(C)=O (methyl acetate) 395.3, C-Cl in COC(=O)c1ccc(Cl)cc1 405.6
ΔH = 798.8 - 800.9 = -2.1 kJ/mol

COC(=O)c1ccc(C(C)(C)C)cc1 + CCl (chloromethane) → COC(=O)c1ccc(C)cc1 + CC(C)(C)Cl
Broken: C-C in COC(=O)c1ccc(C(C)(C)C)cc1 413.1, C-Cl in CCl (chloromethane) 349.7
Formed: C-C in COC(=O)c1ccc(C)cc1 433.7, C-Cl in CC(C)(C)Cl 357.3
ΔH = 762.8 - 791.0 = -28.2 kJ/mol

COC(=O)c1ccc(C(C)=O)cc1 + OO (hydrogen peroxide) → CC(=O)c1ccc(C(=O)OO)cc1 + CO (methanol)
Broken: O-C in COC(=O)c1ccc(C(C)=O)cc1 369.0, O-O in OO (hydrogen peroxide) 209.5
Formed: O-O in CC(=O)c1ccc(C(=O)OO)cc1 190.3, C-O in CO (methanol) 384.1
ΔH = 578.5 - 574.4 = 4.1 kJ/mol

COC(=O)c1ccc(C(F)F)cc1 + Br (hydrogen bromide) → COC(=O)c1ccc(Br)cc1 + FCF
Broken: C-C in COC(=O)c1ccc(C(F)F)cc1 441.2, Br-H in Br (hydrogen bromide) 364.7
Formed: C-Br in COC(=O)c1ccc(Br)cc1 343.3, C-H in FCF 425.1
ΔH = 805.9 - 768.4 = 37.5 kJ/mol